**(AlP)4 clusters (±0.05 eV), calculated**

isomer	shape	neighbours per atom	relative energy (eV)
A	round	3.0	0.0
B	compact	3.2	0.8
C	compact	3.0	1.1
D	flattened	2.0	1.2
E	round	2.8	1.3
F	compact	2.5	1.3
G	compact	3.0	1.3

Isomer A (Å):
atom,x,y,z
P,-2.272,-0.165,-0.176
Al,1.522,-0.472,0.928
P,1.039,-1.831,-0.931
Al,-0.134,0.202,-1.083
Al,-0.776,-1.823,0.566
P,0.054,-1.115,2.651
P,0.959,1.732,0.331
Al,-0.832,0.713,1.464

Neighbours:
Al: 4 with 3 P
P: 4 with 3 Al

Isomer B (Å):
atom,x,y,z
Al,0.188,-0.131,-0.785
P,0.341,-0.277,1.624
P,-0.330,2.089,-1.316
Al,-0.248,2.024,1.026
P,2.405,-0.140,0.181
Al,2.196,1.161,2.208
Al,1.842,2.164,-0.435
P,1.611,3.339,1.580

Neighbours:
Al: 4 with 3 P
P: 2 with 3 Al and 1 P, 2 with 3 Al

Isomer C (Å):
8
Al4P4
Al      0.667      1.077     -1.433
P       1.788      2.418      0.118
Al      0.287      0.957      1.211
Al      3.249      0.852     -0.799
P       2.240     -0.085     -2.807
P      -0.756     -0.447     -0.376
Al      1.125     -1.543     -1.208
P       3.402     -1.407     -1.104

Neighbours:
Al: 3 with 3 P, 1 with 2 P
P: 2 with 3 Al, 1 with 3 Al and 1 P, 1 with 2 Al and 1 P

---

**(Li3N)4 clusters (machine-learned potential, ±0.5 kcal/mol)**

isomer  shape      neighbours per atom  relative energy (kcal/mol)
A       round      2.9                  0
B       round      3.0                  15
C       round      2.9                  17
D       flattened  2.9                  18
E       flattened  2.8                  19
F       compact    2.9                  19

Isomer A (Å):
N (0.88, 1.57, -2.72); Li (2.50, 5.96, -1.39); Li (0.55, 1.31, 0.74); Li (2.10, 0.68, -1.52); Li (1.59, 3.35, -2.92); Li (-1.99, 2.96, 0.94); N (2.37, 1.63, 0.22); Li (0.65, 0.73, -4.24); N (-0.51, 2.75, 0.02); Li (3.24, 3.11, -0.66); Li (-0.05, 4.38, -0.90); Li (3.49, 0.82, 1.31); Li (1.39, 3.47, 0.69); Li (1.13, 2.49, -1.05); N (1.85, 4.33, -1.21); Li (-0.74, 1.78, -1.71)

Neighbours:
Li: 6 with 2 N, 4 with 1 N, 1 with 3 N, 1 with 4 N
N: 3 with 6 Li, 1 with 5 Li

Isomer B (Å):
N 0.966 -0.842 1.246
Li -0.326 -0.989 -0.289
Li 1.406 1.426 -2.051
N 0.631 2.218 -0.442
N 1.021 -0.462 -1.728
Li 1.693 0.511 -0.099
Li 1.958 -1.254 2.642
Li -1.243 2.321 0.099
N -1.617 0.428 0.410
Li 1.413 3.766 -0.127
Li 0.158 1.028 1.146
Li -0.523 0.792 -1.271
Li 1.745 -1.649 -0.355
Li -0.909 -0.754 1.793
Li 0.972 -1.317 -3.268
Li -3.346 0.140 0.226

Neighbours:
Li: 4 with 3 N, 4 with 2 N, 4 with 1 N
N: 4 with 6 Li

Isomer C (Å):
16
Li12N4
Li      0.165     -0.135     -0.648
N      -0.861     -1.862     -0.320
Li      0.345     -1.487      1.155
Li      0.113     -2.687     -1.569
Li     -0.317      0.819      2.938
Li      0.043      1.335     -2.692
Li     -1.963     -0.648     -1.483
N      -2.330      1.075     -0.596
Li     -3.661      1.033      0.478
Li     -2.130     -2.928      0.339
Li     -0.721      1.833      0.245
N      -1.214      1.171     -1.545
Li     -2.653      2.207     -1.996
N       0.284      0.448      1.298
Li      1.960      1.014      1.063
Li     -1.540     -0.296      0.787

Neighbours:
Li: 6 with 1 N, 4 with 3 N, 2 with 2 N
N: 2 with 6 Li, 2 with 5 Li and 1 N